# Calculated conformers of CO[C@@H]1C[C@H]1/C=C\NC(C)=O (isolated molecules, atoms numbered as in the SMILES, hydrogens last, ±0.1 kcal/mol)

conformer: shape | relative energy (kcal/mol)
1: C1-O2-C3-C4 -82°; C4-C5-C6-C7 133°; C6-C7-N8-C9 -179°; C7-N8-C9-C10 179° | 0.00
2: C1-O2-C3-C4 152°; C4-C5-C6-C7 -56°; C6-C7-N8-C9 179°; C7-N8-C9-C10 -179° | 0.86
3: C1-O2-C3-C4 -84°; C4-C5-C6-C7 131°; C6-C7-N8-C9 -179°; C7-N8-C9-C10 -1° | 2.05
4: C1-O2-C3-C4 152°; C4-C5-C6-C7 -56°; C6-C7-N8-C9 178°; C7-N8-C9-C10 1° | 2.35
5: C1-O2-C3-C4 -82°; C4-C5-C6-C7 -58°; C6-C7-N8-C9 -180°; C7-N8-C9-C10 2° | 2.36